**Calculated reaction enthalpies from bond strengths (gas phase, 298.15 K, bond dissociation enthalpies in kcal/mol, ±0.5 kcal/mol)**

NCC1(Cl)CCCOC1 + N (ammonia) → NCl + NCC1CCCOC1: ΔH 34.1 kcal/mol
  broken: Cl-C in NCC1(Cl)CCCOC1 86.9, N-H in N (ammonia) 107.2
  formed: Cl-N in NCl 61.3, C-H in NCC1CCCOC1 98.7